Reaction enthalpies from bond strengths, computed (gas phase, 298.15 K, bond dissociation enthalpies in kcal/mol, from a machine-learned potential, ±0.5 kcal/mol)

N#CC1CN(F)CCO1 + C -> CC#N + FN1CCOCC1: ΔH -2.2 kcal/mol
  broken: C-C in N#CC1CN(F)CCO1 112.7, C-H in C 104.7
  formed: C-C in CC#N 122.3, C-H in FN1CCOCC1 97.3

CSc1cc(C#N)ccc1CN + C -> CN + CSc1cc(C#N)ccc1C: ΔH 4.3 kcal/mol
  broken: N-C in CSc1cc(C#N)ccc1CN 72.6, C-H in C 104.7
  formed: N-C in CN 84.2, C-H in CSc1cc(C#N)ccc1C 88.8

NC(C(=O)NCF)[N+](=O)[O-] + OO -> O=C(O)NCF + NC(O)[N+](=O)[O-]: ΔH -74.7 kcal/mol
  broken: C-C in NC(C(=O)NCF)[N+](=O)[O-] 70.9, O-O in OO 50.1
  formed: C-O in O=C(O)NCF 110.4, C-O in NC(O)[N+](=O)[O-] 85.3